Computed conformers (isolated molecules, atoms numbered as in the SMILES, hydrogens last, machine-learned potential, ±0.1 kcal/mol):

**CCCC(=O)/N=C\B(O)O**

{"conformer": "1", "shape": "C1-C2-C3-C4 71°; C2-C3-C4-O5 11°; C3-C4-N6-C7 -118°; N6-C7-B8-O9 -30°; C7-B8-O9-H19 -1°; hydrogen bond O9-H···O5 1.90 Å", "delta_e_kcal_per_mol": 0.00}
{"conformer": "2", "shape": "C1-C2-C3-C4 61°; C2-C3-C4-O5 -122°; C3-C4-N6-C7 -156°; N6-C7-B8-O9 79°; C7-B8-O9-H19 180°", "delta_e_kcal_per_mol": 6.01}
{"conformer": "3", "shape": "C1-C2-C3-C4 179°; C2-C3-C4-O5 -120°; C3-C4-N6-C7 -138°; N6-C7-B8-O9 -123°; C7-B8-O9-H19 180°", "delta_e_kcal_per_mol": 6.53}
{"conformer": "4", "shape": "C1-C2-C3-C4 -59°; C2-C3-C4-O5 117°; C3-C4-N6-C7 -111°; N6-C7-B8-O9 33°; C7-B8-O9-H19 -176°", "delta_e_kcal_per_mol": 6.60}
{"conformer": "5", "shape": "C1-C2-C3-C4 -178°; C2-C3-C4-O5 89°; C3-C4-N6-C7 -114°; N6-C7-B8-O9 33°; C7-B8-O9-H19 -177°", "delta_e_kcal_per_mol": 6.72}

**CCCC(=O)/N=C/C(=O)OC**

{"conformer": "1", "shape": "C1-C2-C3-C4 -70°; C2-C3-C4-O5 -17°; C3-C4-N6-C7 -126°; N6-C7-C8-O9 -180°; C7-C8-O10-C11 179°", "delta_e_kcal_per_mol": 0.00}
{"conformer": "2", "shape": "C1-C2-C3-C4 62°; C2-C3-C4-O5 -104°; C3-C4-N6-C7 128°; N6-C7-C8-O9 179°; C7-C8-O10-C11 -180°", "delta_e_kcal_per_mol": 0.66}
{"conformer": "3", "shape": "C1-C2-C3-C4 -180°; C2-C3-C4-O5 -88°; C3-C4-N6-C7 128°; N6-C7-C8-O9 180°; C7-C8-O10-C11 -179°", "delta_e_kcal_per_mol": 0.72}
{"conformer": "4", "shape": "C1-C2-C3-C4 -180°; C2-C3-C4-O5 0°; C3-C4-N6-C7 179°; N6-C7-C8-O9 -180°; C7-C8-O10-C11 -180°", "delta_e_kcal_per_mol": 1.83}

**CCCC(=O)/N=C\C(=O)OC**

{"conformer": "1", "shape": "C1-C2-C3-C4 71°; C2-C3-C4-O5 12°; C3-C4-N6-C7 101°; N6-C7-C8-O9 -14°; C7-C8-O10-C11 -180°", "delta_e_kcal_per_mol": 0.00}
{"conformer": "2", "shape": "C1-C2-C3-C4 -179°; C2-C3-C4-O5 21°; C3-C4-N6-C7 99°; N6-C7-C8-O9 -15°; C7-C8-O10-C11 -180°", "delta_e_kcal_per_mol": 0.13}
{"conformer": "3", "shape": "C1-C2-C3-C4 70°; C2-C3-C4-O5 12°; C3-C4-N6-C7 105°; N6-C7-C8-O9 159°; C7-C8-O10-C11 177°", "delta_e_kcal_per_mol": 0.52}
{"conformer": "4", "shape": "C1-C2-C3-C4 180°; C2-C3-C4-O5 -149°; C3-C4-N6-C7 -111°; N6-C7-C8-O9 -159°; C7-C8-O10-C11 -177°", "delta_e_kcal_per_mol": 2.16}

**CCCC(=O)/N=C/C(C)C**

{"conformer": "1", "shape": "C1-C2-C3-C4 -70°; C2-C3-C4-O5 -17°; C3-C4-N6-C7 -133°; N6-C7-C8-C9 -122°", "delta_e_kcal_per_mol": 0.00}
{"conformer": "2", "shape": "C1-C2-C3-C4 -180°; C2-C3-C4-O5 -6°; C3-C4-N6-C7 -133°; N6-C7-C8-C9 -122°", "delta_e_kcal_per_mol": 0.12}
{"conformer": "3", "shape": "C1-C2-C3-C4 -70°; C2-C3-C4-O5 -17°; C3-C4-N6-C7 -134°; N6-C7-C8-C9 -118°", "delta_e_kcal_per_mol": 0.19}
{"conformer": "4", "shape": "C1-C2-C3-C4 178°; C2-C3-C4-O5 -9°; C3-C4-N6-C7 -136°; N6-C7-C8-C9 -119°", "delta_e_kcal_per_mol": 0.31}

**CCCC(=O)/N=C/Cl**

{"conformer": "1", "shape": "C1-C2-C3-C4 70°; C2-C3-C4-O5 14°; C3-C4-N6-C7 135°", "delta_e_kcal_per_mol": 0.00}
{"conformer": "2", "shape": "C1-C2-C3-C4 -72°; C2-C3-C4-O5 -7°; C3-C4-N6-C7 132°", "delta_e_kcal_per_mol": 0.14}
{"conformer": "3", "shape": "C1-C2-C3-C4 60°; C2-C3-C4-O5 -114°; C3-C4-N6-C7 134°", "delta_e_kcal_per_mol": 0.60}
{"conformer": "4", "shape": "C1-C2-C3-C4 180°; C2-C3-C4-O5 -98°; C3-C4-N6-C7 137°", "delta_e_kcal_per_mol": 0.67}
{"conformer": "5", "shape": "C1-C2-C3-C4 -179°; C2-C3-C4-O5 0°; C3-C4-N6-C7 180°", "delta_e_kcal_per_mol": 1.09}

**CCCC(=O)/N=C\Cl**

{"conformer": "1", "shape": "C1-C2-C3-C4 70°; C2-C3-C4-O5 13°; C3-C4-N6-C7 94°", "delta_e_kcal_per_mol": 0.00}
{"conformer": "2", "shape": "C1-C2-C3-C4 71°; C2-C3-C4-O5 8°; C3-C4-N6-C7 -94°", "delta_e_kcal_per_mol": 0.21}
{"conformer": "3", "shape": "C1-C2-C3-C4 -179°; C2-C3-C4-O5 -5°; C3-C4-N6-C7 -94°", "delta_e_kcal_per_mol": 0.22}
{"conformer": "4", "shape": "C1-C2-C3-C4 178°; C2-C3-C4-O5 -103°; C3-C4-N6-C7 97°", "delta_e_kcal_per_mol": 1.19}